Acidities of FC1CCN(S)C1, computed (gas phase, 298.15 K, ±1.8 kJ/mol)

ion formed: atom | deprotonation enthalpy (kJ/mol)
FC1CCN([S-])C1: S | 1464